Proton affinities, computed (isolated molecules, 298.15 K, ±0.5 kcal/mol)

**COc1ccnc(-c2ccccc2)c1**

ion formed: atom, proton affinity (kcal/mol)
COc1cc[nH+]c(-c2ccccc2)c1: N, 234.9
C[OH+]c1ccnc(-c2ccccc2)c1: O, 181.3

**COc1ccnc(C#N)c1**

COc1cc[nH+]c(C#N)c1: N, 216.4
COc1ccnc(C#[NH+])c1: N, 194.0
C[OH+]c1ccnc(C#N)c1: O, 168.1

**COc1ccnc(C(C)(C)C)c1**

COc1cc[nH+]c(C(C)(C)C)c1: N, 235.4
C[OH+]c1ccnc(C(C)(C)C)c1: O, 181.9

**COc1ccnc(C(F)(F)F)c1**

COc1cc[nH+]c(C(F)(F)F)c1: N, 219.7
C[OH+]c1ccnc(C(F)(F)F)c1: O, 171.1

**COc1ccnc(C(N)=O)c1**

COc1cc[nH+]c(C(N)=O)c1: N, 226.0
COc1ccnc(C(N)=[OH+])c1: O, 217.0
C[OH+]c1ccnc(C(N)=O)c1: O, 176.9

**COc1ccnc(C2CC2)c1**

COc1cc[nH+]c(C2CC2)c1: N, 233.7
C[OH+]c1ccnc(C2CC2)c1: O, 180.9